Conformers (calculated, gas phase, atoms numbered as in the SMILES, hydrogens last, machine-learned potential, ±0.1 kcal/mol):

C(=C/[C@H]1C[C@H]1C1CC1)/c1ccncc1

conformer: shape, ΔE (kcal/mol)
- 1: C1-C2-C3-C4 168°; C4-C5-C6-C7 -79°; C2-C1-C9-C10 -148°, 0.00
- 2: C1-C2-C3-C4 171°; C4-C5-C6-C7 176°; C2-C1-C9-C10 -149°, 0.17
- 3: C1-C2-C3-C4 -137°; C4-C5-C6-C7 -179°; C2-C1-C9-C10 -31°, 0.94

C(=C\[C@H]1C[C@H]1C1CC1)/c1ccncc1

- 1: C1-C2-C3-C4 19°; C4-C5-C6-C7 -114°; C2-C1-C9-C10 -166°, 0.00
- 2: C1-C2-C3-C4 29°; C4-C5-C6-C7 6°; C2-C1-C9-C10 -164°, 0.22
- 3: C1-C2-C3-C4 -117°; C4-C5-C6-C7 -111°; C2-C1-C9-C10 175°, 1.11
- 4: C1-C2-C3-C4 -118°; C4-C5-C6-C7 14°; C2-C1-C9-C10 177°, 1.50

C(=C\[C@H]1C[C@@H]1C1CC1)/c1ccncc1

- 1: C1-C2-C3-C4 12°; C4-C5-C6-C7 -16°; C2-C1-C9-C10 11°, 0.00
- 2: C1-C2-C3-C4 -91°; C4-C5-C6-C7 55°; C2-C1-C9-C10 163°, 0.37
- 3: C1-C2-C3-C4 13°; C4-C5-C6-C7 -179°; C2-C1-C9-C10 11°, 0.39
- 4: C1-C2-C3-C4 9°; C4-C5-C6-C7 -179°; C2-C1-C9-C10 179°, 0.46
- 5: C1-C2-C3-C4 -92°; C4-C5-C6-C7 178°; C2-C1-C9-C10 -16°, 0.76

C(=C\[C@H]1C[C@@H]1C1CCC1)/C1CCC1

- 1: C1-C2-C3-C4 19°; C4-C5-C6-C7 -161°; C2-C1-C10-C11 127°, 0.00
- 2: C1-C2-C3-C4 -93°; C4-C5-C6-C7 -163°; C2-C1-C10-C11 129°, 0.18
- 3: C1-C2-C3-C4 17°; C4-C5-C6-C7 -139°; C2-C1-C10-C11 126°, 0.46
- 4: C1-C2-C3-C4 20°; C4-C5-C6-C7 68°; C2-C1-C10-C11 128°, 0.46
- 5: C1-C2-C3-C4 19°; C4-C5-C6-C7 92°; C2-C1-C10-C11 9°, 0.50

C(=C/[C@H]1C[C@@H]1C1CCC1)/c1ccccc1

- 1: C1-C2-C3-C4 163°; C4-C5-C6-C7 -160°; C2-C1-C10-C11 39°, 0.00
- 2: C1-C2-C3-C4 159°; C4-C5-C6-C7 -166°; C2-C1-C10-C11 39°, 0.95
- 3: C1-C2-C3-C4 -119°; C4-C5-C6-C7 82°; C2-C1-C10-C11 -33°, 1.66
- 4: C1-C2-C3-C4 -124°; C4-C5-C6-C7 65°; C2-C1-C10-C11 152°, 1.75